# Electron affinities of radicals, computed (isolated molecules, 298.15 K, ±2 kJ/mol)

{"radical": "[CH2]C(=O)C(CCl)CCC(F)(F)F", "anion": "[CH2-]C(=O)C(CCl)CCC(F)(F)F", "electron_affinity_kj_per_mol": 244}
{"radical": "[CH2]C(=O)C(CS)CCC1CC1", "anion": "[CH2-]C(=O)C(CS)CCC1CC1", "electron_affinity_kj_per_mol": 219}
{"radical": "CC(=O)[C](CS)CCC1CC1", "anion": "CC(=O)[C-](CS)CCC1CC1", "electron_affinity_kj_per_mol": 182}
{"radical": "CC(=O)C(C[S])CCC1CC1", "anion": "CC(=O)C(C[S-])CCC1CC1", "electron_affinity_kj_per_mol": 227}